Heats of reaction (computed, isolated molecules, 298.15 K, from a machine-learned potential, ±3 kJ/mol):

reaction: type; reaction enthalpy (kJ/mol); ΔG (kJ/mol)
- CC(=O)CC=CC(=O)CCl + CN (methylamine) → CN=C(C)CC=CC(=O)CCl + O (water): imine formation with methylamine; -2.1; 2.3
- CC(=O)CC=CC(=O)CCl + O (water) → CC(=O)CC=CC(O)(O)CCl: hydration of the carbonyl group; -24.1; 26.8
- CC(=O)CC=CC(=O)CF + O (water) → CC(=O)CCC(O)C(=O)CF: addition of water to the C=C bond; -53.4; -1.3
- CC(=O)CC=CC(=O)CF + C (methane) → CC (ethane) + O=CCC=CC(=O)CF: exchange of groups with methane; 43.0; 41.2
- CC(=O)NCC(=O)C=CCBr + CO (methanol) → COC(O)(C=CCBr)CNC(C)=O: addition of methanol to the carbonyl group; -43.5; 15.0
- CC(=O)NCC(=O)C=CCBr + O (water) → CC(=O)NCC(=O)CC(O)CBr: addition of water to the C=C bond; -49.0; 2.1
- CC(=O)NCC(=O)C=CCC(F)(F)F + Cl (hydrogen chloride) → CC(=O)NCC(=O)C(Cl)CCC(F)(F)F: addition of hydrogen chloride to the C=C bond; -53.4; -4.1
- CC(=O)NCC(=O)C=CCC(F)(F)F + BrBr (bromine) → CC(=O)NCC(=O)C(Br)C(Br)CC(F)(F)F: addition of bromine to the C=C bond; -93.0; -41.4
- CC(=O)NCC(=O)C=CCC(N)=O + Br (hydrogen bromide) → CC(=O)NCC(=O)CC(Br)CC(N)=O: addition of hydrogen bromide to the C=C bond; -64.4; -18.3
- CC(=O)NCC(=O)C=CCC(N)=O + CN (methylamine) → CN=C(C=CCC(N)=O)CNC(C)=O + O (water): imine formation with methylamine; -15.3; -9.2
- CC(=O)NCC(=O)C=CCCN + Cl (hydrogen chloride) → CC(=O)NCC(=O)C(Cl)CCCN: addition of hydrogen chloride to the C=C bond; -40.3; 5.0
- CC(=O)NCC(=O)C=CCCN + [H][H] (hydrogen) → CC(=O)NCC(O)C=CCCN: hydrogenation of the C=O bond; -60.1; -16.7
- CC(=O)NCC(=O)C=CCN + Br (hydrogen bromide) → CC(=O)NCC(=O)CC(Br)CN: addition of hydrogen bromide to the C=C bond; -70.0; -21.2
- CC(=O)NCC(=O)C=CCN + CO (methanol) → COC(O)(C=CCN)CNC(C)=O: addition of methanol to the carbonyl group; -23.6; 34.1
- CC(=O)NCC(=O)C=CCO + BrBr (bromine) → CC(=O)NCC(=O)C(Br)C(Br)CO: addition of bromine to the C=C bond; -105.0; -52.1
- CC(=O)NCC(=O)C=CCO + C=CC=C (1,3-butadiene) → CC(=O)NCC(=O)C1CC=CCC1CO: Diels-Alder reaction with 1,3-butadiene; -173.7; -103.5